# Enthalpies of isomers of C7H10F3NO2 (computed, gas phase, 298.15 K, machine-learned potential, ±0.2 kcal/mol)

isomer: enthalpy above the lowest of these (kcal/mol)
CC(=O)N[C@H]1CC[C@@H]1OC(F)(F)F: 0.0
CC(=O)N[C@H]1CC[C@H]1OC(F)(F)F: 1.8